Geometry and vibrations, computed (isolated molecules, Å, at the energy minimum)

**C[Si](C)(C)C1=C[C@@H]([C@@H]2CO2)C1, C9H16OSi**

Vibrational wavenumbers, cm⁻¹: 32, 46, 56, 102, 126, 144, 161, 169, 186, 192, 203, 208, 310, 313, 348, 417, 475, 505, 641, 677, 703, 704, 751, 768, 781, 849, 861, 863, 866, 872, 905, 927, 958, 978, 1004, 1074, 1105, 1121, 1155, 1174, 1194, 1210, 1222, 1257, 1286, 1287, 1287, 1290, 1295, 1456, 1458, 1460, 1461, 1470, 1470, 1476, 1479, 1533, 1601, 3026, 3027, 3028, 3048, 3060, 3103, 3107, 3108, 3109, 3111, 3112, 3114, 3114, 3117, 3170, 3201
Zero-point energy: 142.2 kcal/mol
Entropy at 298.15 K (vibrations below 60 cm^-1 counted as 60): 497.6 J/(mol K)
Rotational constants (GHz): 2.169, 0.407, 0.396

27
C[Si](C)(C)C1=C[C@@H]([C@@H]2CO2)C1 C9H16OSi
C 1.632 0.616 -2.688
H -1.538 1.526 0.126
H 2.248 1.852 1.069
H 3.851 -0.789 -0.700
H 2.532 -1.949 -0.848
C 2.833 -1.012 -0.378
C -1.418 0.565 -0.377
H 2.851 -1.167 0.701
C 2.199 1.967 -0.015
Si 1.670 0.374 -0.836
H -1.803 0.647 -1.393
C -3.512 -1.205 2.427
H -3.816 -2.117 1.928
O -3.943 0.000 1.788
H -3.593 -1.203 3.506
H 1.498 2.773 -0.235
C -0.529 -1.130 0.441
H -2.666 -1.280 -0.126
H -1.942 0.322 2.393
H 1.333 -0.300 -3.200
H -0.064 -2.012 0.864
C -0.035 -0.081 -0.250
H 0.928 1.401 -2.968
H 2.616 0.903 -3.061
C -2.550 -0.325 1.767
H 3.184 2.277 -0.366
C -1.966 -0.654 0.431

**C[Si](C)(C)C1=C[C@@H]([C@H]2CO2)C1, C9H16OSi**

Vibrational wavenumbers, cm⁻¹: 31, 45, 57, 101, 127, 144, 160, 169, 186, 192, 202, 208, 310, 313, 348, 412, 477, 509, 640, 677, 703, 704, 752, 768, 781, 853, 861, 864, 866, 878, 900, 920, 949, 980, 1015, 1078, 1101, 1118, 1154, 1171, 1194, 1211, 1233, 1250, 1286, 1287, 1288, 1293, 1294, 1456, 1458, 1460, 1461, 1470, 1470, 1476, 1479, 1533, 1602, 3026, 3026, 3028, 3044, 3061, 3099, 3107, 3108, 3109, 3111, 3113, 3114, 3115, 3116, 3179, 3203
Zero-point energy: 142.2 kcal/mol
Entropy at 298.15 K (vibrations below 60 cm^-1 counted as 60): 497.7 J/(mol K)
Rotational constants (GHz): 2.153, 0.409, 0.398

27
C[Si](C)(C)C1=C[C@@H]([C@H]2CO2)C1 C9H16OSi
H 3.023 1.058 -2.228
C -1.260 -0.490 1.622
H 0.988 -0.700 -3.869
Si 0.662 0.495 -1.726
O -1.425 -2.347 3.268
H 0.399 -1.451 2.683
C -0.063 2.074 -2.415
C -0.448 0.770 1.178
H 2.926 -0.135 -0.931
H -0.624 -1.362 4.974
C 0.463 -0.910 -2.937
H -0.588 -1.078 -3.175
C -0.235 0.054 -0.160
H 0.463 2.387 -3.318
H -1.208 -1.952 -0.246
H 0.014 2.884 -1.688
H 0.457 0.951 1.760
H -2.318 -0.305 1.817
H -2.146 -0.614 4.266
C -1.250 -1.200 4.106
C 2.468 0.769 -1.333
C -0.947 -1.021 0.240
H -1.028 1.691 1.132
H 2.592 1.564 -0.596
C -0.665 -1.244 2.768
H 0.867 -1.837 -2.528
H -1.117 1.947 -2.665